Bond dissociation enthalpy by substituent (computed, gas phase, 298.15 K, ±0.5 kcal/mol)

substituent: molecule, product, bond dissociation enthalpy (kcal/mol)
- ethyl: CCCC(C#N)C=O, CCCC([C]=O)C#N + [H], 90.7
- fluoro: N#CC(C=O)CF, N#CC([C]=O)CF + [H], 91.6
- H: CC(C#N)C=O, CC([C]=O)C#N + [H], 91.2
- fluoromethyl: N#CC(C=O)CCF, N#CC([C]=O)CCF + [H], 91.3
- formyl: N#CC(C=O)CC=O, N#CC([C]=O)CC=O + [H], 92.1
- trifluoromethoxy: N#CC(C=O)COC(F)(F)F, N#CC([C]=O)COC(F)(F)F + [H], 92.1

- hydroxy: COC(O)(CS(C)(=O)=O)OC, [CH2]OC(O)(CS(C)(=O)=O)OC + [H], 96.9
- methoxymethyl: COCC(CS(C)(=O)=O)(OC)OC, [CH2]OC(COC)(CS(C)(=O)=O)OC + [H], 96.9
- H: COC(CS(C)(=O)=O)OC, [CH2]OC(CS(C)(=O)=O)OC + [H], 96.5
- allyl: C=CCC(CS(C)(=O)=O)(OC)OC, [CH2]OC(CC=C)(CS(C)(=O)=O)OC + [H], 96.5
- methylthio: COC(CS(C)(=O)=O)(OC)SC, [CH2]OC(CS(C)(=O)=O)(OC)SC + [H], 99.5
- fluoromethyl: COC(CF)(CS(C)(=O)=O)OC, [CH2]OC(CF)(CS(C)(=O)=O)OC + [H], 96.5
- 2-furyl: COC(CS(C)(=O)=O)(OC)c1ccco1, [CH2]OC(CS(C)(=O)=O)(OC)c1ccco1 + [H], 98.2

- H: CCc1cccc(N)c1, CCc1cc[c]c(N)c1 + [H], 113.4
- methylthio: CSCCc1cccc(N)c1, CSCCc1cc[c]c(N)c1 + [H], 113.4
- aminomethyl: NCCCc1cccc(N)c1, NCCCc1cc[c]c(N)c1 + [H], 113.3
- bromo: Nc1cccc(CCBr)c1, Nc1[c]ccc(CCBr)c1 + [H], 113.5
- phenyl: Nc1cccc(CCc2ccccc2)c1, Nc1[c]ccc(CCc2ccccc2)c1 + [H], 113.4
- methylsulfonyl: CS(=O)(=O)CCc1cccc(N)c1, CS(=O)(=O)CCc1cc[c]c(N)c1 + [H], 113.6
- acetoxy: CC(=O)OCCc1cccc(N)c1, CC(=O)OCCc1cc[c]c(N)c1 + [H], 113.4
- carboxy: Nc1cccc(CCC(=O)O)c1, Nc1[c]ccc(CCC(=O)O)c1 + [H], 113.4
- fluoro: Nc1cccc(CCF)c1, Nc1[c]ccc(CCF)c1 + [H], 113.5
- hydroxy: Nc1cccc(CCO)c1, Nc1[c]ccc(CCO)c1 + [H], 113.5
- amino: NCCc1cccc(N)c1, NCCc1cc[c]c(N)c1 + [H], 113.4
- formyl: Nc1cccc(CCC=O)c1, Nc1[c]ccc(CCC=O)c1 + [H], 113.4